## Conformers (computed, isolated molecules, atoms numbered as in the SMILES, hydrogens last, ±0.4 kJ/mol)

### C=C[C@H](CC#N)OC(C)=N

conformer	shape	ΔE (kJ/mol)
1	C1-C2-C3-C4 -114°; C2-C3-C4-C5 -59°; C2-C3-O7-C8 -161°; C3-O7-C8-C9 180°	0.0
2	C1-C2-C3-C4 119°; C2-C3-C4-C5 -65°; C2-C3-O7-C8 -161°; C3-O7-C8-C9 -179°	1.4
3	C1-C2-C3-C4 -108°; C2-C3-C4-C5 65°; C2-C3-O7-C8 -159°; C3-O7-C8-C9 178°	2.5
4	C1-C2-C3-C4 -125°; C2-C3-C4-C5 178°; C2-C3-O7-C8 -88°; C3-O7-C8-C9 179°	3.8
5	C1-C2-C3-C4 -6°; C2-C3-C4-C5 70°; C2-C3-O7-C8 -155°; C3-O7-C8-C9 178°	5.5

### C=C[C@H](CCl)OC(C)=N

conformer	shape	ΔE (kJ/mol)
1	C1-C2-C3-C4 -112°; C2-C3-C4-Cl5 -59°; C2-C3-O6-C7 -159°; C3-O6-C7-C8 -179°	0.0
2	C1-C2-C3-C4 126°; C2-C3-C4-Cl5 -62°; C2-C3-O6-C7 -158°; C3-O6-C7-C8 -179°	1.0
3	C1-C2-C3-C4 -4°; C2-C3-C4-Cl5 175°; C2-C3-O6-C7 -85°; C3-O6-C7-C8 -176°	4.7
4	C1-C2-C3-C4 -11°; C2-C3-C4-Cl5 -66°; C2-C3-O6-C7 -156°; C3-O6-C7-C8 -179°	4.8
5	C1-C2-C3-C4 -9°; C2-C3-C4-Cl5 -66°; C2-C3-O6-C7 -156°; C3-O6-C7-C8 -179°	8.8

### C=C[C@H](CO)OC(C)=N

conformer	shape	ΔE (kJ/mol)
1	C1-C2-C3-C4 117°; C2-C3-C4-O5 145°; C3-C4-O5-H16 44°; C2-C3-O6-C7 -165°; C3-O6-C7-C8 172°; hydrogen bond O5-H···N9 1.90 Å	0.0
2	C1-C2-C3-C4 -116°; C2-C3-C4-O5 149°; C3-C4-O5-H16 43°; C2-C3-O6-C7 -164°; C3-O6-C7-C8 172°; hydrogen bond O5-H···N9 1.89 Å	1.9
3	C1-C2-C3-C4 105°; C2-C3-C4-O5 176°; C3-C4-O5-H16 57°; C2-C3-O6-C7 -84°; C3-O6-C7-C8 179°	6.0
4	C1-C2-C3-C4 -121°; C2-C3-C4-O5 -58°; C3-C4-O5-H16 -56°; C2-C3-O6-C7 -150°; C3-O6-C7-C8 178°	8.3
5	C1-C2-C3-C4 -101°; C2-C3-C4-O5 64°; C3-C4-O5-H16 -56°; C2-C3-O6-C7 -155°; C3-O6-C7-C8 180°	8.7

### C=C[C@H](COC)OC(C)=N

conformer	shape	ΔE (kJ/mol)
1	C1-C2-C3-C4 123°; C2-C3-C4-O5 63°; C3-C4-O5-C6 179°; C2-C3-O7-C8 -153°; C3-O7-C8-C9 179°	0.0
2	C1-C2-C3-C4 -114°; C2-C3-C4-O5 -53°; C3-C4-O5-C6 -179°; C2-C3-O7-C8 -156°; C3-O7-C8-C9 180°	0.9
3	C1-C2-C3-C4 -112°; C2-C3-C4-O5 -177°; C3-C4-O5-C6 -75°; C2-C3-O7-C8 -134°; C3-O7-C8-C9 -176°	1.6
4	C1-C2-C3-C4 -116°; C2-C3-C4-O5 68°; C3-C4-O5-C6 80°; C2-C3-O7-C8 -153°; C3-O7-C8-C9 180°	4.3
5	C1-C2-C3-C4 109°; C2-C3-C4-O5 157°; C3-C4-O5-C6 70°; C2-C3-O7-C8 -89°; C3-O7-C8-C9 179°	5.0

### C=C[C@H](Cc1ccccc1)OC(C)=N

conformer	shape	ΔE (kJ/mol)
1	C1-C2-C3-C4 121°; C2-C3-C4-C5 69°; C3-C4-C5-C6 -105°; C2-C3-O11-C12 -156°; C3-O11-C12-C13 -180°	0.0
2	C1-C2-C3-C4 -105°; C2-C3-C4-C5 74°; C3-C4-C5-C6 76°; C2-C3-O11-C12 -156°; C3-O11-C12-C13 -180°	0.6
3	C1-C2-C3-C4 -110°; C2-C3-C4-C5 -60°; C3-C4-C5-C6 91°; C2-C3-O11-C12 -158°; C3-O11-C12-C13 -180°	3.2
4	C1-C2-C3-C4 123°; C2-C3-C4-C5 -180°; C3-C4-C5-C6 96°; C2-C3-O11-C12 -131°; C3-O11-C12-C13 -174°	4.4
5	C1-C2-C3-C4 -116°; C2-C3-C4-C5 -177°; C3-C4-C5-C6 -83°; C2-C3-O11-C12 -129°; C3-O11-C12-C13 -174°	5.0

### C=C[C@H](O)OC(C)=N

conformer	shape	ΔE (kJ/mol)
1	C1-C2-C3-O4 -128°; C2-C3-O4-H13 175°; C2-C3-O5-C6 -175°; C3-O5-C6-C7 176°; hydrogen bond O4-H···N8 2.07 Å	0.0
2	C1-C2-C3-O4 133°; C2-C3-O4-H13 172°; C2-C3-O5-C6 -175°; C3-O5-C6-C7 177°; hydrogen bond O4-H···N8 2.08 Å	1.0
3	C1-C2-C3-O4 -124°; C2-C3-O4-H13 -62°; C2-C3-O5-C6 72°; C3-O5-C6-C7 -179°; hydrogen bond O4-H···N8 2.00 Å	8.8
4	C1-C2-C3-O4 -13°; C2-C3-O4-H13 -52°; C2-C3-O5-C6 -83°; C3-O5-C6-C7 -176°	16.8